Proton affinities (calculated, isolated molecules, 298.15 K, ±0.5 kcal/mol)

**CC(CN)CCN**

ion formed,atom,proton affinity (kcal/mol)
CC(C[NH3+])CCN,N,239.5
CC(CN)CC[NH3+],N,239.4

**CC(CN)CF**

ion formed,atom,proton affinity (kcal/mol)
CC(C[NH3+])CF,N,223.1

**CC(CN)CN**

ion formed,atom,proton affinity (kcal/mol)
CC(CN)C[NH3+],N,235.2

**CC(CN)CS**

ion formed,atom,proton affinity (kcal/mol)
CC(C[NH3+])CS,N,223.6

**CC(CN)CS(C)(=O)=O**

ion formed,atom,proton affinity (kcal/mol)
CC(C[NH3+])CS(C)(=O)=O,N,230.4

**CC(CN)S(C)=O**

ion formed,atom,proton affinity (kcal/mol)
CC(C[NH3+])S(C)=O,N,229.8

**CC(CN)c1ccc(C#N)cc1**

ion formed,atom,proton affinity (kcal/mol)
CC(C[NH3+])c1ccc(C#N)cc1,N,217.1
CC(CN)c1ccc(C#[NH+])cc1,N,199.1

**CC(CN)c1ccc(F)cc1**

ion formed,atom,proton affinity (kcal/mol)
CC(C[NH3+])c1ccc(F)cc1,N,222.0

**CC(CN)c1ccc(N)cc1**

ion formed,atom,proton affinity (kcal/mol)
CC(C[NH3+])c1ccc(N)cc1,N,228.3
CC(CN)c1ccc([NH3+])cc1,N,214.0

**CC(CN)c1ccco1**

ion formed,atom,proton affinity (kcal/mol)
CC(C[NH3+])c1ccco1,N,225.0

**CC(CN)c1cccs1**

ion formed,atom,proton affinity (kcal/mol)
CC(C[NH3+])c1cccs1,N,223.4

**CC([SiH3])CN**

ion formed,atom,proton affinity (kcal/mol)
CC([SiH3])C[NH3+],N,219.0